Conformers, computed (gas phase, atoms numbered as in the SMILES, hydrogens last, from a machine-learned potential, ±0.1 kcal/mol):

**O=CC[C@@H](CF)Cc1ccc(F)cc1**

conformer: shape | relative energy (kcal/mol)
1: O1-C2-C3-C4 -6°; C2-C3-C4-C5 162°; C3-C4-C5-F6 61°; C3-C4-C7-C8 169°; C4-C7-C8-C9 103° | 0.00
2: O1-C2-C3-C4 5°; C2-C3-C4-C5 71°; C3-C4-C5-F6 62°; C3-C4-C7-C8 62°; C4-C7-C8-C9 67° | 0.32
3: O1-C2-C3-C4 119°; C2-C3-C4-C5 171°; C3-C4-C5-F6 -179°; C3-C4-C7-C8 -63°; C4-C7-C8-C9 90° | 0.98
4: O1-C2-C3-C4 3°; C2-C3-C4-C5 71°; C3-C4-C5-F6 178°; C3-C4-C7-C8 -61°; C4-C7-C8-C9 -86° | 1.14
5: O1-C2-C3-C4 5°; C2-C3-C4-C5 -65°; C3-C4-C5-F6 -168°; C3-C4-C7-C8 55°; C4-C7-C8-C9 71° | 1.26

**O=CC[C@@H](CO)C1CCC1**

1: O1-C2-C3-C4 1°; C2-C3-C4-C5 83°; C3-C4-C5-O6 -48°; C4-C5-O6-H17 -42°; C3-C4-C7-C8 171°; hydrogen bond O6-H···O1 2.15 Å | 0.00
2: O1-C2-C3-C4 -137°; C2-C3-C4-C5 63°; C3-C4-C5-O6 -66°; C4-C5-O6-H17 164°; C3-C4-C7-C8 65° | 1.28
3: O1-C2-C3-C4 127°; C2-C3-C4-C5 166°; C3-C4-C5-O6 -62°; C4-C5-O6-H17 179°; C3-C4-C7-C8 67° | 1.40
4: O1-C2-C3-C4 126°; C2-C3-C4-C5 164°; C3-C4-C5-O6 -60°; C4-C5-O6-H17 -72°; C3-C4-C7-C8 66° | 1.74

**O=CC[C@@H](CO)CB(O)O**

1: O1-C2-C3-C4 -124°; C2-C3-C4-C5 63°; C3-C4-C5-O6 174°; C4-C5-O6-H17 57°; C3-C4-C7-B8 170° | 0.00
2: O1-C2-C3-C4 4°; C2-C3-C4-C5 69°; C3-C4-C5-O6 62°; C4-C5-O6-H17 -178°; C3-C4-C7-B8 172° | 0.32
3: O1-C2-C3-C4 -8°; C2-C3-C4-C5 164°; C3-C4-C5-O6 -175°; C4-C5-O6-H17 -154°; C3-C4-C7-B8 170° | 0.38

**O=CC[C@@H](CO)CC1CC1**

1: O1-C2-C3-C4 20°; C2-C3-C4-C5 -69°; C3-C4-C5-O6 83°; C4-C5-O6-H17 -47°; C3-C4-C7-C8 55°; hydrogen bond O6-H···O1 1.88 Å | 0.00
2: O1-C2-C3-C4 80°; C2-C3-C4-C5 -54°; C3-C4-C5-O6 -46°; C4-C5-O6-H17 80°; C3-C4-C7-C8 60°; hydrogen bond O6-H···O1 2.16 Å | 0.39
3: O1-C2-C3-C4 63°; C2-C3-C4-C5 -50°; C3-C4-C5-O6 -47°; C4-C5-O6-H17 81°; C3-C4-C7-C8 -56°; hydrogen bond O6-H···O1 2.08 Å | 0.65
4: O1-C2-C3-C4 7°; C2-C3-C4-C5 72°; C3-C4-C5-O6 60°; C4-C5-O6-H17 73°; C3-C4-C7-C8 66° | 0.74
5: O1-C2-C3-C4 119°; C2-C3-C4-C5 169°; C3-C4-C5-O6 -64°; C4-C5-O6-H17 176°; C3-C4-C7-C8 -64° | 1.10

**O=CC[C@@H](CO)CCCO**

1: O1-C2-C3-C4 -1°; C2-C3-C4-C5 147°; C3-C4-C5-O6 -59°; C4-C5-O6-H17 -67°; C3-C4-C7-C8 64°; hydrogen bond O10-H···O1 1.96 Å | 0.00
2: O1-C2-C3-C4 14°; C2-C3-C4-C5 -62°; C3-C4-C5-O6 88°; C4-C5-O6-H17 -53°; C3-C4-C7-C8 175°; hydrogen bond O6-H···O1 1.87 Å | 0.94
3: O1-C2-C3-C4 14°; C2-C3-C4-C5 -63°; C3-C4-C5-O6 87°; C4-C5-O6-H17 -53°; C3-C4-C7-C8 176°; hydrogen bond O6-H···O1 1.89 Å | 1.63
4: O1-C2-C3-C4 -112°; C2-C3-C4-C5 71°; C3-C4-C5-O6 -160°; C4-C5-O6-H17 169°; C3-C4-C7-C8 -176°; hydrogen bond O10-H···O6 1.96 Å | 1.74
5: O1-C2-C3-C4 -88°; C2-C3-C4-C5 50°; C3-C4-C5-O6 51°; C4-C5-O6-H17 -81°; C3-C4-C7-C8 58°; hydrogen bond O6-H···O1 2.17 Å | 1.89

**O=CC[C@@H](CO)Cc1ccc(Cl)cc1**

1: O1-C2-C3-C4 -6°; C2-C3-C4-C5 163°; C3-C4-C5-O6 61°; C4-C5-O6-H21 177°; C3-C4-C7-C8 173° | 0.00
2: O1-C2-C3-C4 0°; C2-C3-C4-C5 83°; C3-C4-C5-O6 -48°; C4-C5-O6-H21 -43°; C3-C4-C7-C8 64°; hydrogen bond O6-H···O1 2.14 Å | 0.07
3: O1-C2-C3-C4 5°; C2-C3-C4-C5 74°; C3-C4-C5-O6 -173°; C4-C5-O6-H21 77°; C3-C4-C7-C8 64° | 0.93
4: O1-C2-C3-C4 3°; C2-C3-C4-C5 73°; C3-C4-C5-O6 -177°; C4-C5-O6-H21 170°; C3-C4-C7-C8 64° | 1.25
5: O1-C2-C3-C4 6°; C2-C3-C4-C5 82°; C3-C4-C5-O6 -49°; C4-C5-O6-H21 -44°; C3-C4-C7-C8 -58°; hydrogen bond O6-H···O1 2.19 Å | 1.27